# Electron affinities of radicals, calculated (isolated molecules, 298.15 K, ±0.5 kcal/mol)

{"radical": "N#Cc1ccncc1[NH]", "anion": "N#Cc1ccncc1[NH-]", "electron_affinity_kcal_per_mol": 62.2}